**Bond strengths, computed (gas phase, 298.15 K, ±2 kJ/mol)**

CC(C)C1CC(=O)N(C=O)C1:

| bond | radicals formed | bond dissociation enthalpy (kJ/mol) |
| --- | --- | --- |
| C-C | [CH3] (methyl radical) + C[CH]C1CC(=O)N(C=O)C1 | 373.6 |
| C-C | C[CH]C (isopropyl radical) + O=CN1C[CH]CC1=O | 363.0 |
| C-N | CC(C)C1C[N]C(=O)C1 + [CH]=O (formyl radical) | 424.1 |
| C-H | [CH2]C(C)C1CC(=O)N(C=O)C1 + [H] (hydrogen atom) | 427.7 |
| C-H | C[C](C)C1CC(=O)N(C=O)C1 + [H] (hydrogen atom) | 409.4 |
| C-H | CC(C)[C]1CC(=O)N(C=O)C1 + [H] (hydrogen atom) | 406.6 |
| C-H | CC(C)C1[CH]C(=O)N(C=O)C1 + [H] (hydrogen atom) | 396.4 |
| C-H | CC(C)C1CC(=O)N([C]=O)C1 + [H] (hydrogen atom) | 406.6 |
| C-H | CC(C)C1[CH]N(C=O)C(=O)C1 + [H] (hydrogen atom) | 397.3 |

COCC(N)CCc1ccccc1:

| bond | radicals formed | bond dissociation enthalpy (kJ/mol) |
| --- | --- | --- |
| C-O | [CH3] (methyl radical) + NC(C[O])CCc1ccccc1 | 349.3 |
| C-O | C[O] (methoxy radical) + [CH2]C(N)CCc1ccccc1 | 363.7 |
| C-C | [CH2]OC + N[CH]CCc1ccccc1 | 337.3 |
| C-N | COC[CH]CCc1ccccc1 + [NH2] (amino radical) | 369.3 |
| C-C | COC[CH]N + [CH2]Cc1ccccc1 | 349.4 |
| C-C | [CH2]C(N)COC + [CH2]c1ccccc1 (benzyl radical) | 325.4 |
| C-C | [CH2]CC(N)COC + [c]1ccccc1 (phenyl radical) | 430.0 |
| C-H | [CH2]OCC(N)CCc1ccccc1 + [H] (hydrogen atom) | 403.3 |
| C-H | CO[CH]C(N)CCc1ccccc1 + [H] (hydrogen atom) | 404.1 |
| C-H | COC[C](N)CCc1ccccc1 + [H] (hydrogen atom) | 383.5 |
| N-H | COCC([NH])CCc1ccccc1 + [H] (hydrogen atom) | 418.7 |
| C-H | COCC(N)[CH]Cc1ccccc1 + [H] (hydrogen atom) | 418.9 |
| C-H | COCC(N)C[CH]c1ccccc1 + [H] (hydrogen atom) | 368.6 |
| C-H | COCC(N)CCc1[c]cccc1 + [H] (hydrogen atom) | 469.0 |
| C-H | COCC(N)CCc1c[c]ccc1 + [H] (hydrogen atom) | 469.0 |
| C-H | COCC(N)CCc1cc[c]cc1 + [H] (hydrogen atom) | 470.8 |

O=C(O)c1cccnc1Br:

| bond | radicals formed | bond dissociation enthalpy (kJ/mol) |
| --- | --- | --- |
| C-O | O=[C]c1cccnc1Br + [OH] (hydroxyl radical) | 444.6 |
| C-C | O=[C]O + Brc1[c]cccn1 | 425.7 |
| C-Br | O=C(O)c1[c]nccc1 + [Br] (bromine atom) | 303.9 |
| O-H | [O]C(=O)c1cccnc1Br + [H] (hydrogen atom) | 448.3 |
| C-H | O=C(O)c1[c]ccnc1Br + [H] (hydrogen atom) | 473.5 |
| C-H | O=C(O)c1c[c]cnc1Br + [H] (hydrogen atom) | 478.5 |
| C-H | O=C(O)c1cc[c]nc1Br + [H] (hydrogen atom) | 452.9 |